**Calculated effects of one substituent (isolated molecules, 298.15 K, ±3 kJ/mol)**

Bond dissociation enthalpy:

substituent: molecule; product; bond dissociation enthalpy (kJ/mol)
phenyl: Brc1cccc(OCc2ccccc2)c1; [O]c1cccc(Br)c1 + [CH2]c1ccccc1; 232
chloro: ClCOc1cccc(Br)c1; [CH2]Cl + [O]c1cccc(Br)c1; 277
methyl: CCOc1cccc(Br)c1; [CH2]C + [O]c1cccc(Br)c1; 287
dimethylamino: CN(C)COc1cccc(Br)c1; [CH2]N(C)C + [O]c1cccc(Br)c1; 268
cyano: N#CCOc1cccc(Br)c1; [CH2]C#N + [O]c1cccc(Br)c1; 231
fluoro: FCOc1cccc(Br)c1; [CH2]F + [O]c1cccc(Br)c1; 311
hydroxymethyl: OCCOc1cccc(Br)c1; [CH2]CO + [O]c1cccc(Br)c1; 291
methoxycarbonyl: COC(=O)COc1cccc(Br)c1; [CH2]C(=O)OC + [O]c1cccc(Br)c1; 254
acetoxy: CC(=O)OCOc1cccc(Br)c1; [CH2]OC(C)=O + [O]c1cccc(Br)c1; 293
hydroxy: OCOc1cccc(Br)c1; [CH2]O + [O]c1cccc(Br)c1; 296
formyl: O=CCOc1cccc(Br)c1; [CH2]C=O + [O]c1cccc(Br)c1; 243
carbamoyl: NC(=O)COc1cccc(Br)c1; [CH2]C(N)=O + [O]c1cccc(Br)c1; 269

substituent: molecule; product; bond dissociation enthalpy (kJ/mol)
2-thienyl: CC(=O)Oc1cccc(Cc2cccs2)c1; CC(=O)Oc1[c]c(Cc2cccs2)ccc1 + [H]; 477
2-oxopropyl: CC(=O)CCc1cccc(OC(C)=O)c1; CC(=O)CCc1[c]c(OC(C)=O)ccc1 + [H]; 471
benzyl: CC(=O)Oc1cccc(CCc2ccccc2)c1; CC(=O)Oc1[c]c(CCc2ccccc2)ccc1 + [H]; 477
2-hydroxyethyl: CC(=O)Oc1cccc(CCCO)c1; CC(=O)Oc1[c]c(CCCO)ccc1 + [H]; 473
ethyl: CCCc1cccc(OC(C)=O)c1; CCCc1[c]c(OC(C)=O)ccc1 + [H]; 475
H: CC(=O)Oc1cccc(C)c1; CC(=O)Oc1[c]c(C)ccc1 + [H]; 475
hydroxymethyl: CC(=O)Oc1cccc(CCO)c1; CC(=O)Oc1[c]c(CCO)ccc1 + [H]; 471
amino: CC(=O)Oc1cccc(CN)c1; CC(=O)Oc1[c]c(CN)ccc1 + [H]; 474
acetyl: CC(=O)Cc1cccc(OC(C)=O)c1; CC(=O)Cc1[c]c(OC(C)=O)ccc1 + [H]; 475
carboxymethyl: CC(=O)Oc1cccc(CCC(=O)O)c1; CC(=O)Oc1[c]c(CCC(=O)O)ccc1 + [H]; 479
cyanomethyl: CC(=O)Oc1cccc(CCC#N)c1; CC(=O)Oc1[c]c(CCC#N)ccc1 + [H]; 473
hydroxy: CC(=O)Oc1cccc(CO)c1; CC(=O)Oc1[c]c(CO)ccc1 + [H]; 475

Deprotonation enthalpy:

substituent: molecule; product; deprotonation enthalpy (kJ/mol)
cyclopropyl: NCCNC(=O)C(N)C1CC1; [NH-]C(C(=O)NCCN)C1CC1; 1556
carbamoyl: NCCNC(=O)C(N)C(N)=O; [NH-]C(C(N)=O)C(=O)NCCN; 1551
hydroxymethyl: NCCNC(=O)C(N)CO; [NH-]C(CO)C(=O)NCCN; 1535
phenyl: NCCNC(=O)C(N)c1ccccc1; [NH-]C(C(=O)NCCN)c1ccccc1; 1562
4-chlorophenyl: NCCNC(=O)C(N)c1ccc(Cl)cc1; [NH-]C(C(=O)NCCN)c1ccc(Cl)cc1; 1535
isopropyl: CC(C)C(N)C(=O)NCCN; CC(C)C([NH-])C(=O)NCCN; 1566
cyano: N#CC(N)C(=O)NCCN; N#CC([NH-])C(=O)NCCN; 1508
methoxy: COC(N)C(=O)NCCN; COC([NH-])C(=O)NCCN; 1561
aminomethyl: NCCNC(=O)C(N)CN; [NH-]C(CN)C(=O)NCCN; 1560
formyl: NCCNC(=O)C(N)C=O; [NH-]C(C=O)C(=O)NCCN; 1531
methyl: CC(N)C(=O)NCCN; CC([NH-])C(=O)NCCN; 1574
ethynyl: C#CC(N)C(=O)NCCN; C#CC([NH-])C(=O)NCCN; 1547